## Tautomeric equilibria (calculated, isolated molecules, 298.15 K, ±0.02 eV)

tautomer A: tautomer B; ΔH (A to B) (eV); ΔG (A to B) (eV)
C#CC(CC)=C(O)NCF: C#CC(CC)C(=O)NCF; -0.718; -0.706
C#CC(CC)C(O)=NCF: C#CC(CC)C(=O)NCF; -0.657; -0.655
C=CCCC(NO)=c1ccc(=C)cc1: C=CCCC(=NO)c1ccc(C)cc1; -1.474; -1.507
C=CCCC(N=O)c1ccc(C)cc1: C=CCCC(=NO)c1ccc(C)cc1; -0.788; -0.777
C=C(O)OC1CC(N(C)C)CO1: CC(=O)OC1CC(N(C)C)CO1; -1.068; -1.099